Calculated positions (Å), relaxed molecules. Atoms in the order of the SMILES, hydrogens last

atom,x (Å),y (Å),z (Å)
C1,-0.978,1.145,-1.728
C2,-0.113,0.663,-0.571
C3,0.023,1.747,0.489
C4,-0.734,-0.626,0.006
C5,0.143,-1.281,1.019
S6,-0.103,-1.240,2.623
C7,1.354,-2.011,0.448
O8,1.527,-2.097,-0.738
O9,2.191,-2.542,1.334
H10,-1.053,0.389,-2.508
H11,-0.558,2.049,-2.170
H12,-1.986,1.379,-1.381
H13,0.875,0.410,-0.960
H14,0.661,1.439,1.316
H15,0.453,2.649,0.054
H16,-0.956,2.004,0.900
H17,-0.883,-1.329,-0.815
H18,-1.694,-0.391,0.464
H19,1.832,-2.355,2.219

SMILES: CC(C)CC(=S)C(=O)O


atom,x (Å),y (Å),z (Å)
C1,-0.405,-4.361,3.186
O2,-0.684,-3.333,2.226
C3,0.298,-2.435,2.070
O4,1.335,-2.479,2.682
C5,-0.111,-1.414,1.042
C6,0.875,-0.316,0.734
N7,2.027,-0.101,1.205
O8,0.321,0.485,-0.200
C9,1.126,1.595,-0.618
C10,0.354,2.369,-1.652
C11,-1.080,2.851,-1.337
C12,-1.443,2.568,-2.812
C13,-0.213,1.639,-2.891
H14,-0.235,-3.925,4.166
H15,0.476,-4.924,2.889
H16,-1.282,-4.995,3.193
H17,-1.050,-0.964,1.367
H18,-0.351,-1.943,0.118
H19,2.250,-0.818,1.887
H20,2.068,1.216,-1.018
H21,1.361,2.207,0.253
H22,0.970,3.213,-1.967
H23,-1.578,2.149,-0.669
H24,-1.205,3.863,-0.960
H25,-1.309,3.456,-3.428
H26,-2.420,2.136,-3.019
H27,0.381,1.647,-3.803
H28,-0.479,0.614,-2.640

SMILES: COC(=O)CC(=N)OCC1CCC1


atom,x (Å),y (Å),z (Å)
O1,-0.201,1.641,2.140
N2,0.517,1.955,1.207
O3,1.297,2.893,1.194
C4,0.399,1.161,-0.074
C5,-0.781,1.694,-0.832
C6,-1.656,0.896,-1.445
C7,-1.543,-0.598,-1.452
C8,-0.153,-1.057,-1.025
C9,0.271,-0.313,0.227
O10,1.576,-0.744,0.667
C11,1.590,-1.650,1.655
F12,1.060,-1.184,2.786
F13,2.845,-1.988,1.886
F14,0.906,-2.760,1.343
H15,1.337,1.361,-0.592
H16,-0.886,2.770,-0.867
H17,-2.491,1.344,-1.969
H18,-1.769,-0.979,-2.448
H19,-2.302,-1.018,-0.786
H20,-0.136,-2.127,-0.834
H21,0.570,-0.847,-1.815
H22,-0.449,-0.451,1.033

SMILES: O=[N+]([O-])[C@@H]1C=CCC[C@H]1OC(F)(F)F